**Computed conformers (isolated molecules, atoms numbered as in the SMILES, hydrogens last, from a machine-learned potential, ±0.004 eV)**

COC(=O)c1cccc(CCC=O)c1:

| conformer | shape | energy above the lowest (eV) |
| --- | --- | --- |
| 1 | C1-O2-C3-O4 0°; O2-C3-C5-C6 0°; C8-C9-C10-C11 98°; C9-C10-C11-C12 -74°; C10-C11-C12-O13 -11° | 0.000 |
| 2 | C1-O2-C3-O4 0°; O2-C3-C5-C6 -3°; C8-C9-C10-C11 -95°; C9-C10-C11-C12 179°; C10-C11-C12-O13 -1° | 0.014 |
| 3 | C1-O2-C3-O4 0°; O2-C3-C5-C6 -3°; C8-C9-C10-C11 -88°; C9-C10-C11-C12 179°; C10-C11-C12-O13 0° | 0.015 |
| 4 | C1-O2-C3-O4 0°; O2-C3-C5-C6 180°; C8-C9-C10-C11 -90°; C9-C10-C11-C12 -180°; C10-C11-C12-O13 0° | 0.017 |
| 5 | C1-O2-C3-O4 0°; O2-C3-C5-C6 -178°; C8-C9-C10-C11 -83°; C9-C10-C11-C12 -76°; C10-C11-C12-O13 -11° | 0.022 |

COC(=O)c1cccc(CCCO)c1:

| conformer | shape | energy above the lowest (eV) |
| --- | --- | --- |
| 1 | C1-O2-C3-O4 1°; O2-C3-C5-C6 -179°; C8-C9-C10-C11 79°; C9-C10-C11-C12 60°; C10-C11-C12-O13 60° | 0.000 |
| 2 | C1-O2-C3-O4 0°; O2-C3-C5-C6 -1°; C8-C9-C10-C11 -96°; C9-C10-C11-C12 61°; C10-C11-C12-O13 56° | 0.005 |
| 3 | C1-O2-C3-O4 0°; O2-C3-C5-C6 180°; C8-C9-C10-C11 -95°; C9-C10-C11-C12 62°; C10-C11-C12-O13 57° | 0.011 |
| 4 | C1-O2-C3-O4 0°; O2-C3-C5-C6 180°; C8-C9-C10-C11 -92°; C9-C10-C11-C12 179°; C10-C11-C12-O13 62° | 0.030 |
| 5 | C1-O2-C3-O4 0°; O2-C3-C5-C6 178°; C8-C9-C10-C11 -69°; C9-C10-C11-C12 -55°; C10-C11-C12-O13 -58° | 0.032 |

COC(=O)c1cccc(CCF)c1:

| conformer | shape | energy above the lowest (eV) |
| --- | --- | --- |
| 1 | C1-O2-C3-O4 0°; O2-C3-C5-C6 -2°; C8-C9-C10-C11 -90°; C9-C10-C11-F12 179° | 0.000 |
| 2 | C1-O2-C3-O4 0°; O2-C3-C5-C6 179°; C8-C9-C10-C11 -89°; C9-C10-C11-F12 -180° | 0.002 |
| 3 | C1-O2-C3-O4 0°; O2-C3-C5-C6 1°; C8-C9-C10-C11 -82°; C9-C10-C11-F12 65° | 0.003 |
| 4 | C1-O2-C3-O4 0°; O2-C3-C5-C6 -179°; C8-C9-C10-C11 -82°; C9-C10-C11-F12 65° | 0.011 |

COC(=O)c1cccc(CCOC(C)=O)c1:

| conformer | shape | energy above the lowest (eV) |
| --- | --- | --- |
| 1 | C1-O2-C3-O4 0°; O2-C3-C5-C6 2°; C8-C9-C10-C11 85°; C9-C10-C11-O12 179°; C10-C11-O12-C13 81° | 0.000 |
| 2 | C1-O2-C3-O4 -1°; O2-C3-C5-C6 174°; C8-C9-C10-C11 -88°; C9-C10-C11-O12 -52°; C10-C11-O12-C13 -75° | 0.005 |
| 3 | C1-O2-C3-O4 0°; O2-C3-C5-C6 -179°; C8-C9-C10-C11 84°; C9-C10-C11-O12 179°; C10-C11-O12-C13 82° | 0.005 |
| 4 | C1-O2-C3-O4 0°; O2-C3-C5-C6 -2°; C8-C9-C10-C11 100°; C9-C10-C11-O12 -53°; C10-C11-O12-C13 -76° | 0.012 |
| 5 | C1-O2-C3-O4 0°; O2-C3-C5-C6 -1°; C8-C9-C10-C11 -92°; C9-C10-C11-O12 175°; C10-C11-O12-C13 81° | 0.022 |

COC(=O)c1cccc(CCS(C)(=O)=O)c1:

| conformer | shape | energy above the lowest (eV) |
| --- | --- | --- |
| 1 | C1-O2-C3-O4 0°; O2-C3-C5-C6 -180°; C8-C9-C10-C11 -69°; C9-C10-C11-S12 -68°; C10-C11-S12-C13 83° | 0.000 |
| 2 | C1-O2-C3-O4 0°; O2-C3-C5-C6 -179°; C8-C9-C10-C11 89°; C9-C10-C11-S12 -180°; C10-C11-S12-C13 -179° | 0.024 |
| 3 | C1-O2-C3-O4 1°; O2-C3-C5-C6 -1°; C8-C9-C10-C11 -63°; C9-C10-C11-S12 -71°; C10-C11-S12-C13 78° | 0.025 |
| 4 | C1-O2-C3-O4 0°; O2-C3-C5-C6 -5°; C8-C9-C10-C11 -100°; C9-C10-C11-S12 178°; C10-C11-S12-C13 178° | 0.025 |
| 5 | C1-O2-C3-O4 0°; O2-C3-C5-C6 -1°; C8-C9-C10-C11 -89°; C9-C10-C11-S12 178°; C10-C11-S12-C13 69° | 0.032 |

COC(=O)c1cccc(CCS)c1:

| conformer | shape | energy above the lowest (eV) |
| --- | --- | --- |
| 1 | C1-O2-C3-O4 0°; O2-C3-C5-C6 2°; C8-C9-C10-C11 103°; C9-C10-C11-S12 -66°; C10-C11-S12-H24 63° | 0.000 |
| 2 | C1-O2-C3-O4 0°; O2-C3-C5-C6 -179°; C8-C9-C10-C11 104°; C9-C10-C11-S12 -66°; C10-C11-S12-H24 62° | 0.005 |
| 3 | C1-O2-C3-O4 0°; O2-C3-C5-C6 180°; C8-C9-C10-C11 74°; C9-C10-C11-S12 66°; C10-C11-S12-H24 -61° | 0.009 |
| 4 | C1-O2-C3-O4 0°; O2-C3-C5-C6 0°; C8-C9-C10-C11 -72°; C9-C10-C11-S12 -66°; C10-C11-S12-H24 61° | 0.015 |
| 5 | C1-O2-C3-O4 0°; O2-C3-C5-C6 -2°; C8-C9-C10-C11 -90°; C9-C10-C11-S12 178°; C10-C11-S12-H24 64° | 0.028 |